Torsional profiles, calculated (isolated molecules, the rest relaxed at each angle, atoms numbered as in the SMILES, hydrogens last, machine-learned potential, ±0.1 kcal/mol)

COC[C@@H]1CC=CCC1

O2-C3-C4-C5 angle (degrees)	energy (kcal/mol)
-150	1.1
-120	3.3
-90	1.9
-60	0.0
-30	2.0
0	4.8
30	2.9
60	0.3
90	2.0
120	4.8
150	2.9
180	0.1

CCc1cc(=O)c2ccccc2o1

C1-C2-C3-C4 angle (degrees)	energy (kcal/mol)
-150	1.2
-120	0.0
-90	0.5
-60	1.5
-30	0.8
0	0.0
30	0.8
60	1.5
90	0.5
120	0.0
150	1.2
180	2.4

CSSC[SiH3]

C1-S2-S3-C4 angle (degrees)	energy (kcal/mol)
-150	4.9
-120	2.2
-90	0.0
-60	1.3
-30	6.5
0	10.5
30	6.5
60	1.3
90	0.0
120	2.2
150	4.9
180	5.7

N#CC[N@@]1C[C@@H]1[SiH3]

C2-C3-N4-C5 angle (degrees)	energy (kcal/mol)
-150	1.1
-120	2.8
-90	4.1
-60	1.4
-30	0.0
0	2.1
30	4.3
60	2.4
90	1.2
120	3.2
150	5.1
180	2.7

N#Cc1ccc(C2=CCCC2)cc1

C5-C6-C7-C8 angle (degrees)	energy (kcal/mol)
-150	0.2
-120	2.0
-90	3.4
-60	2.0
-30	0.2
0	0.2
30	0.2
60	2.0
90	3.4
120	2.0
150	0.2
180	0.2